Conformers, calculated (gas phase, atoms numbered as in the SMILES, hydrogens last, from a machine-learned potential, ±0.1 kcal/mol)

COC(=O)[C@H]1C=C[C@@H](B(O)O)C=C1

| conformer | shape | energy above the lowest (kcal/mol) |
| --- | --- | --- |
| 1 | C1-O2-C3-O4 -1°; O2-C3-C5-C6 133°; C7-C8-B9-O10 -126°; C8-B9-O10-H21 -179°; C8-B9-O11-H22 1°; hydrogen bond O11-H···O4 1.83 Å | 0.00 |
| 2 | C1-O2-C3-O4 0°; O2-C3-C5-C6 -63°; C7-C8-B9-O10 -119°; C8-B9-O10-H21 180°; C8-B9-O11-H22 0° | 1.97 |
| 3 | C1-O2-C3-O4 1°; O2-C3-C5-C6 -51°; C7-C8-B9-O10 54°; C8-B9-O10-H21 1°; C8-B9-O11-H22 -179° | 2.00 |
| 4 | C1-O2-C3-O4 1°; O2-C3-C5-C6 105°; C7-C8-B9-O10 159°; C8-B9-O10-H21 -179°; C8-B9-O11-H22 179° | 9.63 |

COC(=O)[C@H]1C=C[C@H](Br)C=C1

| conformer | shape | energy above the lowest (kcal/mol) |
| --- | --- | --- |
| 1 | C1-O2-C3-O4 1°; O2-C3-C5-C6 55° | 0.00 |
| 2 | C1-O2-C3-O4 0°; O2-C3-C5-C6 -4° | 0.57 |